Enthalpies of homolysis (calculated, gas phase, 298.15 K, ±0.4 kcal/mol):

Cc1ccc(C(C)C)s1

| bond | radicals formed | enthalpy of homolysis (kcal/mol) |
| --- | --- | --- |
| C-C | C[CH]c1ccc(C)s1 + [CH3] | 73.4 |
| C-H | C[C](C)c1ccc(C)s1 + [H] | 82.5 |
| C-H | [CH2]c1ccc(C(C)C)s1 + [H] | 86.5 |
| C-H | [CH2]C(C)c1ccc(C)s1 + [H] | 101.9 |
| C-C | Cc1cc[c]s1 + C[CH]C | 106.1 |
| C-C | [CH3] + CC(C)c1cc[c]s1 | 107.9 |
| C-H | Cc1c[c]c(C(C)C)s1 + [H] | 115.0 |
| C-H | Cc1[c]cc(C(C)C)s1 + [H] | 115.1 |

COCCS(N)(=O)=O

| bond | radicals formed | enthalpy of homolysis (kcal/mol) |
| --- | --- | --- |
| C-S | [CH2]COC + N[S](=O)=O | 76.7 |
| N-S | COCC[S](=O)=O + [NH2] | 78.5 |
| C-O | [CH3] + NS(=O)(=O)CC[O] | 85.7 |
| C-O | C[O] + [CH2]CS(N)(=O)=O | 86.1 |
| C-C | [CH2]OC + [CH2]S(N)(=O)=O | 90.4 |
| C-H | CO[CH]CS(N)(=O)=O + [H] | 94.7 |
| C-H | [CH2]OCCS(N)(=O)=O + [H] | 98.6 |
| C-H | COC[CH]S(N)(=O)=O + [H] | 102.0 |
| N-H | COCCS([NH])(=O)=O + [H] | 108.4 |

C=CCN1CCCO1

| bond | radicals formed | enthalpy of homolysis (kcal/mol) |
| --- | --- | --- |
| C-N | [CH2]C=C + C1C[N]OC1 | 51.2 |
| C-H | C=C[CH]N1CCCO1 + [H] | 83.0 |
| C-H | C=CCN1CC[CH]O1 + [H] | 94.3 |
| C-H | C=CCN1[CH]CCO1 + [H] | 94.6 |
| C-C | [CH]=C + [CH2]N1CCCO1 | 95.4 |
| C-H | C=CCN1C[CH]CO1 + [H] | 99.4 |
| C-H | C=[C]CN1CCCO1 + [H] | 109.3 |
| C-H | [CH]=CCN1CCCO1 + [H] | 111.7 |

COCCF

| bond | radicals formed | enthalpy of homolysis (kcal/mol) |
| --- | --- | --- |
| C-O | [CH3] + [O]CCF | 84.2 |
| C-O | C[O] + [CH2]CF | 85.4 |
| C-C | [CH2]OC + [CH2]F | 87.8 |
| C-H | CO[CH]CF + [H] | 93.6 |
| C-H | [CH2]OCCF + [H] | 96.4 |
| C-H | COC[CH]F + [H] | 99.9 |
| C-F | [CH2]COC + [F] | 112.4 |

C=CC(=O)CCN

| bond | radicals formed | enthalpy of homolysis (kcal/mol) |
| --- | --- | --- |
| C-C | [CH2]C(=O)C=C + [CH2]N | 78.5 |
| C-C | C=C[C]=O + [CH2]CN | 85.4 |
| C-N | [CH2]CC(=O)C=C + [NH2] | 86.9 |
| C-H | C=CC(=O)C[CH]N + [H] | 92.4 |
| C-H | C=CC(=O)[CH]CN + [H] | 93.2 |
| C-C | [CH]=C + NCC[C]=O | 95.7 |
| N-H | C=CC(=O)CC[NH] + [H] | 100.7 |
| C-H | C=[C]C(=O)CCN + [H] | 108.4 |
| C-H | [CH]=CC(=O)CCN + [H] | 110.6 |

CC(=S)C#N

| bond | radicals formed | enthalpy of homolysis (kcal/mol) |
| --- | --- | --- |
| C-C | [CH3] + N#C[C]=S | 82.9 |
| C-H | [CH2]C(=S)C#N + [H] | 83.2 |
| C-C | C[C]=S + [C]#N | 109.0 |